# Heats of reaction (computed, isolated molecules, 298.15 K, ±0.5 kcal/mol)

| reaction | type | ΔH (kcal/mol) | Gibbs energy of reaction (kcal/mol) |
| --- | --- | --- | --- |
| CCC(C)CO + ClCl (chlorine) → CC(CO)CCCl + Cl (hydrogen chloride) | chlorination of a saturated carbon | -29.3 | -28.5 |
| CCC(C)CO + ClCl (chlorine) → CCC(CO)CCl + Cl (hydrogen chloride) | chlorination of a saturated carbon | -29.8 | -29.1 |
| CCC(C)N(C)C + ClCl (chlorine) → CC(CCCl)N(C)C + Cl (hydrogen chloride) | chlorination of a saturated carbon | -29.9 | -29.1 |
| CCC(C)N(C)C + C (methane) → CCC (propane) + CCN(C)C | exchange of groups with methane | 3.4 | 1.7 |